## Deprotonation enthalpies (computed, isolated molecules, 298.15 K, ±2 kJ/mol)

### C=CCOC(=O)C(O)Cc1ccccc1

ion formed	atom	deprotonation enthalpy (kJ/mol)
C=CCOC(=O)C([O-])Cc1ccccc1	O	1524.4
C=CCOC(=O)[C-](O)Cc1ccccc1	C	1531.3

### COC(=O)C(Cl)CO

ion formed	atom	deprotonation enthalpy (kJ/mol)
COC(=O)[C-](Cl)CO	C	1492.5
COC(=O)C(Cl)C[O-]	O	1519.4